# Conformers of C=Cc1ccncc1S, calculated (isolated molecules, atoms numbered as in the SMILES, hydrogens last, machine-learned potential, ±0.4 kJ/mol)

| conformer | shape | relative energy (kJ/mol) |
| --- | --- | --- |
| 1 | C1-C2-C3-C4 30°; C7-C8-S9-H16 11° | 0.00 |
| 2 | C1-C2-C3-C4 34°; C7-C8-S9-H16 -136° | 1.05 |
| 3 | C1-C2-C3-C4 -13°; C7-C8-S9-H16 -109° | 5.35 |